**Tautomeric equilibria (calculated, gas phase, 298.15 K, ±0.7 kcal/mol)**

tautomer A,tautomer B,ΔH (A to B) (kcal/mol),ΔG (A to B) (kcal/mol)
O=C(O)c1ccc(Cc2ccccc2)cc1,OC(O)=c1ccc(=Cc2ccccc2)cc1,40.1,39.7
O=C(O)c1ccc(Cc2ccccc2)cc1,O=C(O)C1C=CC(=Cc2ccccc2)C=C1,28.6,28.5